Reaction enthalpies from bond strengths, computed (gas phase, 298.15 K, bond dissociation enthalpies in kJ/mol, machine-learned potential, ±2 kJ/mol):

FC(F)(F)c1ccc(C=CC2CC2)cc1 + [H][H] -> FC(F)(F)c1ccccc1 + C=CC1CC1
Broken: C-C in FC(F)(F)c1ccc(C=CC2CC2)cc1 487.7, H-H in [H][H] 435.4
Formed: C-H in FC(F)(F)c1ccccc1 473.1, C-H in C=CC1CC1 461.5
ΔH = 923.1 - 934.6 = -11.5 kJ/mol

Oc1ccc2ccc(S)cc2n1 + CCl -> CSc1ccc2ccc(O)nc2c1 + Cl
Broken: S-H in Oc1ccc2ccc(S)cc2n1 339.3, C-Cl in CCl 349.7
Formed: S-C in CSc1ccc2ccc(O)nc2c1 287.2, H-Cl in Cl 431.1
ΔH = 689.0 - 718.3 = -29.3 kJ/mol

C=CCOC(=O)c1cccc(C2CC2)c1 + [H][H] -> COC(=O)c1cccc(C2CC2)c1 + C=C
Broken: C-C in C=CCOC(=O)c1cccc(C2CC2)c1 414.7, H-H in [H][H] 435.4
Formed: C-H in COC(=O)c1cccc(C2CC2)c1 414.5, C-H in C=C 462.1
ΔH = 850.1 - 876.6 = -26.5 kJ/mol

N#Cc1ncncn1 + [H][H] -> c1ncncn1 + C#N
Broken: C-C in N#Cc1ncncn1 510.6, H-H in [H][H] 435.4
Formed: C-H in c1ncncn1 452.5, C-H in C#N 528.3
ΔH = 946.0 - 980.8 = -34.8 kJ/mol